Geometry of CS[C@@H](Cc1nnon1)c1nnccc1C(=O)O, C9H9N5O3S, calculated (gas phase, Å, at the energy minimum):

27
CS[C@@H](Cc1nnon1)c1nnccc1C(=O)O C9H9N5O3S
C -0.5087 -0.7554 -2.9824
S 0.6931 -1.5504 -1.8982
C 0.9274 -0.2668 -0.6299
C 1.4157 1.0498 -1.2268
C 1.6612 2.0763 -0.1760
N 1.9398 1.7690 1.1443
N 2.1021 2.8519 1.7586
O 1.9364 3.8876 0.8541
N 1.6544 3.3602 -0.3654
C -0.3382 -0.1302 0.1743
N -1.0934 0.9185 -0.1482
N -2.2663 1.1379 0.4494
C -2.6784 0.2942 1.3833
C -1.9472 -0.8250 1.7782
C -0.7376 -1.0570 1.1611
C 0.0893 -2.2339 1.5570
O 1.2415 -2.4200 1.2676
O -0.6127 -3.0967 2.3160
H -0.8645 -1.5339 -3.6529
H -0.0568 0.0379 -3.5717
H -1.3493 -0.3618 -2.4150
H 1.7011 -0.6891 0.0045
H 2.3453 0.8478 -1.7596
H 0.7002 1.4621 -1.9322
H -3.6340 0.5287 1.8297
H -2.3161 -1.4876 2.5452
H -0.0044 -3.8141 2.5349

Rotational constants (GHz): 0.499, 0.310, 0.275